Calculated conformers (gas phase, atoms numbered as in the SMILES, hydrogens last, machine-learned potential, ±0.1 kcal/mol):

C#CC[C@@H]1C[C@@H]1/C=C/[Si](C)(C)C

conformer  shape                                                   energy above the lowest (kcal/mol)
1          C2-C3-C4-C5 151°; C5-C6-C7-C8 148°; C7-C8-Si9-C10 0°    0.00
2          C2-C3-C4-C5 152°; C5-C6-C7-C8 11°; C7-C8-Si9-C10 -124°  0.00
3          C2-C3-C4-C5 -87°; C5-C6-C7-C8 151°; C7-C8-Si9-C10 1°    0.16
4          C2-C3-C4-C5 -81°; C5-C6-C7-C8 11°; C7-C8-Si9-C10 -121°  0.56

C#CC[C@@H]1C[C@@H]1/C=C\[Si](C)(C)C

conformer  shape                                                   energy above the lowest (kcal/mol)
1          C2-C3-C4-C5 154°; C5-C6-C7-C8 163°; C7-C8-Si9-C10 53°   0.00
2          C2-C3-C4-C5 -87°; C5-C6-C7-C8 159°; C7-C8-Si9-C10 174°  0.14
3          C2-C3-C4-C5 10°; C5-C6-C7-C8 157°; C7-C8-Si9-C10 176°   0.77
4          C2-C3-C4-C5 -90°; C5-C6-C7-C8 154°; C7-C8-Si9-C10 -9°   0.93
5          C2-C3-C4-C5 153°; C5-C6-C7-C8 65°; C7-C8-Si9-C10 35°    1.50